Calculated forces (±0.009 eV/Å), one bond to hydrogen stretched or pressed. Atoms in the order of the SMILES, hydrogens last

molecule                          bond    relaxed length (Å)  length (Å)  force on H, away from its neighbour (eV/Å)  energy above the relaxed shape (eV)
C[Si](C)(C)/C=C/C(=O)CCCl         C6–H22  1.086               0.999       3.776                                       0.149
C[C@@H](O)[C@@H](O)[Si](C)(C)C    C7–H17  1.091               1.004       3.702                                       0.148
C=C[C@@H](CO)OC(=O)Cc1ccc(OC)cc1  C1–H19  1.080               1.297       -4.213                                      0.557
C#CCC(=O)/C=C\CCO                 C3–H12  1.088               1.196       -2.666                                      0.161
Oc1ccncn1                         C3–H9   1.079               0.992       3.964                                       0.157
C=CCC#Cc1ccc(C)cc1                C3–H16  1.093               1.202       -2.545                                      0.154
COC/N=C\SC                        C7–H14  1.086               0.999       3.771                                       0.150